Computed positions (Å), relaxed molecules. Atoms in no particular order

atom x y z
H1 -1.147 3.365 -1.183
H2 0.319 1.473 1.385
H3 0.951 -3.767 0.767
C4 -1.618 1.428 -0.389
N5 -1.534 -0.829 0.549
C6 -0.672 -1.551 1.147
O7 -0.654 -0.440 -1.535
H8 0.108 -2.216 -1.381
H9 1.976 2.256 1.204
H10 -1.757 1.672 0.663
O11 0.381 -3.081 -1.043
H12 1.122 -0.752 0.292
H13 1.379 3.161 -0.941
C14 -0.669 2.388 -1.086
C15 -1.173 -0.008 -0.523
C16 0.798 -1.614 0.876
H17 -2.606 1.478 -0.852
H18 -1.055 -2.219 1.916
H19 2.213 -2.891 -0.099
C20 0.653 2.564 -0.401
H21 -0.495 2.032 -2.103
C22 1.142 -2.905 0.127
H23 1.340 -1.610 1.824
C24 0.997 2.069 0.787

Bonds of each atom but hydrogen, with their lengths:
C4: H10 1.089, C14 1.519, C15 1.509, H17 1.092
N5: C6 1.274, C15 1.398
C6: N5 1.274, C16 1.496, H18 1.088
O7: C15 1.217
O11: H8 0.968, C22 1.407
C14: H1 1.092, C4 1.519, C20 1.499, H21 1.091
C15: C4 1.509, N5 1.398, O7 1.217
C16: C6 1.496, H12 1.090, C22 1.532, H23 1.092
C20: H13 1.084, C14 1.499, C24 1.332
C22: H3 1.090, O11 1.407, C16 1.532, H19 1.095
C24: H2 1.083, H9 1.080, C20 1.332

Double bonds: N5=C6, O7=C15, C20=C24

SMILES: C=CCCC(=O)/N=C\CCO

Atoms in the order of the SMILES: C24, C20, C14, C4, C15, O7, N5, C6, C16, C22, O11


atom x y z
H1 -0.842 0.736 0.937
H2 -2.749 0.358 3.792
C3 2.199 -0.505 -2.102
C4 -2.859 0.584 2.730
H5 -0.244 0.604 -2.578
H6 1.252 0.925 0.892
C7 -2.233 -0.476 1.892
H8 -1.099 -2.314 0.387
C9 -1.229 -0.266 1.033
C10 1.171 -0.047 -1.067
H11 2.571 -0.200 0.584
H12 2.809 0.337 -2.434
C13 -0.650 -1.337 0.237
F14 -2.272 1.817 2.502
H15 -2.649 -1.471 2.015
H16 -3.923 0.681 2.508
H17 0.893 1.854 -2.059
C18 1.927 0.551 0.125
H19 2.864 -1.260 -1.682
H20 1.707 -0.932 -2.977
H21 0.634 -2.186 -1.135
H22 -0.465 1.406 -1.025
C23 0.358 -1.257 -0.648
H24 2.552 1.380 -0.211
C25 0.280 1.018 -1.716

Bonds of each atom but hydrogen, with their lengths:
C3: C10 1.529, H12 1.091, H19 1.090, H20 1.091
C4: H2 1.091, C7 1.489, F14 1.385, H16 1.091
C7: C4 1.489, C9 1.338, H15 1.085
C9: H1 1.078, C7 1.338, C13 1.455
C10: C3 1.529, C18 1.533, C23 1.517, C25 1.533
C13: H8 1.086, C9 1.455, C23 1.344
F14: C4 1.385
C18: H6 1.088, C10 1.533, H11 1.091, H24 1.091
C23: C10 1.517, C13 1.344, H21 1.085
C25: H5 1.090, C10 1.533, H17 1.092, H22 1.088

Double bonds: C7=C9, C13=C23

SMILES: CC(C)(C)/C=C\C=C\CF

Atoms in the order of the SMILES: C18, C10, C25, C3, C23, C13, C9, C7, C4, F14


atom x y z
H1 1.165 3.766 -1.735
H2 -1.369 -2.841 2.370
H3 0.973 1.324 -2.239
H4 0.709 3.452 0.002
H5 -1.876 -4.117 1.259
C6 -1.860 -3.040 1.419
C7 -1.142 -2.344 0.281
C8 1.195 3.093 -0.893
H9 -1.614 -2.547 -0.682
O10 -1.660 -0.245 1.323
C11 1.059 1.616 -1.204
C12 0.308 0.802 -0.254
C13 -1.104 -0.847 0.434
H14 0.371 1.092 0.802
H15 3.165 2.257 -1.472
H16 2.696 1.952 0.262
C17 2.376 2.200 -0.739
H18 -0.111 -2.687 0.174
H19 -2.885 -2.687 1.503
N20 -0.394 -0.200 -0.613

Bonds of each atom but hydrogen, with their lengths:
C6: H2 1.089, H5 1.089, C7 1.515, H19 1.087
C7: C6 1.515, H9 1.091, C13 1.505, H18 1.092
C8: H1 1.078, H4 1.080, C11 1.516, C17 1.489
O10: C13 1.209
C11: H3 1.079, C8 1.516, C12 1.459, C17 1.514
C12: C11 1.459, H14 1.097, N20 1.275
C13: C7 1.505, O10 1.209, N20 1.421
C17: C8 1.489, C11 1.514, H15 1.078, H16 1.080
N20: C12 1.275, C13 1.421

Double bonds: O10=C13, C12=N20

SMILES: CCC(=O)/N=C/C1CC1

Atoms in the order of the SMILES: C6, C7, C13, O10, N20, C12, C11, C8, C17